Distorted molecules, calculated positions (Å) and forces (eV/Å, ±0.009). Atoms in the order of the SMILES, hydrogens last

COCN(C)/C=C\F

Energy above the relaxed shape: 0.53 eV

| atom | x (Å) | y (Å) | z (Å) | Fx (eV/Å) | Fy (eV/Å) | Fz (eV/Å) |
| --- | --- | --- | --- | --- | --- | --- |
| C1 | -0.53 | 0.00 | 2.14 | -1.00 | 0.20 | -1.73 |
| O2 | -0.11 | 1.23 | 1.58 | -0.09 | -0.30 | -1.16 |
| C3 | -0.54 | 1.36 | 0.19 | 2.37 | 1.78 | 1.32 |
| N4 | 0.09 | 0.49 | -0.74 | -1.84 | -1.18 | -0.09 |
| C5 | 1.50 | 0.53 | -0.78 | 1.00 | -4.21 | -1.90 |
| C6 | -0.59 | -0.73 | -1.00 | -1.19 | 3.87 | 1.47 |
| C7 | -0.19 | -1.84 | -1.49 | 0.00 | -3.63 | -1.42 |
| F8 | 1.06 | -2.14 | -1.87 | 0.43 | 0.11 | 0.01 |
| H9 | -0.08 | -0.88 | 1.64 | -0.02 | 0.26 | 0.13 |
| H10 | -1.63 | -0.05 | 2.02 | 0.54 | -0.29 | 0.39 |
| H11 | -0.23 | 0.03 | 3.15 | 0.21 | -0.16 | 1.41 |
| H12 | -1.58 | 1.32 | 0.16 | -1.58 | -0.44 | -0.23 |
| H13 | -0.22 | 2.40 | -0.02 | -0.21 | -0.63 | -0.02 |
| H14 | 1.85 | 0.18 | -1.80 | -0.44 | 0.28 | 1.20 |
| H15 | 1.98 | -0.16 | -0.05 | -0.25 | 0.52 | -0.21 |
| H16 | 1.86 | 1.47 | -0.69 | 0.97 | 3.25 | 0.70 |
| H17 | -1.67 | -0.63 | -0.79 | 0.62 | -0.32 | -0.13 |
| H18 | -0.87 | -2.70 | -1.69 | 0.49 | 0.87 | 0.24 |

Bond to hydrogen, length, relaxed length, force on H away from its neighbour:
C1–H9 1.11 1.10 -0.27
C1–H10 1.11 1.10 -0.57
C1–H11 1.05 1.09 1.41
C3–H12 1.04 1.10 1.60
C3–H13 1.11 1.08 -0.65
C5–H14 1.13 1.09 -1.30
C5–H15 1.11 1.09 -0.57
C5–H16 1.01 1.09 3.43
C6–H17 1.10 1.08 -0.66
C7–H18 1.11 1.07 -1.01

CC#CC1(C)OCCO1

Energy above the relaxed shape: 0.38 eV

| atom | x (Å) | y (Å) | z (Å) | Fx (eV/Å) | Fy (eV/Å) | Fz (eV/Å) |
| --- | --- | --- | --- | --- | --- | --- |
| C1 | 1.06 | 1.81 | 2.56 | 0.75 | -0.09 | 1.89 |
| C2 | 0.77 | 0.91 | 1.49 | -0.61 | -1.62 | -1.68 |
| C3 | 0.50 | 0.11 | 0.61 | 0.03 | 0.60 | 0.22 |
| C4 | 0.15 | -0.85 | -0.54 | 2.17 | 0.72 | 2.46 |
| C5 | 1.11 | -2.01 | -0.49 | -0.50 | -0.10 | -2.35 |
| O6 | -1.15 | -1.26 | -0.37 | -0.36 | -1.04 | -0.27 |
| C7 | -1.93 | -0.24 | -0.89 | 0.45 | 2.13 | 0.48 |
| C8 | -1.01 | 0.56 | -1.84 | 1.63 | -0.09 | 1.74 |
| O9 | 0.27 | -0.17 | -1.74 | -1.28 | 0.29 | -0.56 |
| H10 | 1.96 | 2.39 | 2.36 | -0.16 | 0.12 | -0.04 |
| H11 | 0.22 | 2.47 | 2.78 | 0.03 | 0.10 | -0.05 |
| H12 | 1.28 | 1.24 | 3.51 | -0.32 | 0.56 | -1.01 |
| H13 | 1.04 | -2.58 | 0.39 | -0.27 | -0.56 | 1.47 |
| H14 | 2.12 | -1.68 | -0.63 | 0.19 | 0.17 | -0.07 |
| H15 | 0.82 | -2.67 | -1.34 | 0.33 | 0.28 | 0.37 |
| H16 | -2.31 | 0.42 | -0.10 | 0.17 | -0.11 | 0.01 |
| H17 | -2.76 | -0.63 | -1.39 | -1.40 | -0.96 | -0.95 |
| H18 | -0.82 | 1.59 | -1.50 | -0.25 | -0.35 | -0.03 |
| H19 | -1.26 | 0.55 | -2.85 | -0.60 | -0.06 | -1.61 |

Bond to hydrogen, length, relaxed length, force on H away from its neighbour:
C1–H10 1.09 1.09 -0.06
C1–H11 1.09 1.09 0.03
C1–H12 1.13 1.08 -1.19
C5–H13 1.05 1.08 1.55
C5–H14 1.07 1.09 0.24
C5–H15 1.11 1.09 -0.53
C7–H16 1.10 1.09 -0.12
C7–H17 1.04 1.08 1.93
C8–H18 1.10 1.08 -0.38
C8–H19 1.04 1.09 1.71